## Computed electron affinities of radicals (gas phase, 298.15 K, ±2 kJ/mol)

radical,anion,electron affinity (kJ/mol)
[C]#CCC(CCOC(C)=O)OC,[C-]#CCC(CCOC(C)=O)OC,314.6
C#CCC(CCOC([CH2])=O)OC,C#CCC(CCOC([CH2-])=O)OC,193.6
[C]#CCC(CCS(C)(=O)=O)c1ccccc1,[C-]#CCC(CCS(C)(=O)=O)c1ccccc1,349.7
C#CCC(C[CH]S(C)(=O)=O)c1ccccc1,C#CCC(C[CH-]S(C)(=O)=O)c1ccccc1,213.6
C#CCC(CCS([CH2])(=O)=O)c1ccccc1,C#CCC(CCS([CH2-])(=O)=O)c1ccccc1,231.9
[C]#CCCC(C#N)CCl,[C-]#CCCC(C#N)CCl,340.5